Isomers of C15H16N6O2 (calculated, gas phase, 298.15 K, machine-learned potential, ±1.4 kJ/mol):

{"isomer": "CNc1ccc(NC)c(C(=N/O)/N=C/c2ncncc2C=O)c1", "enthalpy_above_the_lowest_of_these_kj_per_mol": 0}
{"isomer": "CNc1ccc(NC)c(C(/N=C/c2ncncc2C=O)=N\\O)c1", "enthalpy_above_the_lowest_of_these_kj_per_mol": 7}
{"isomer": "CNc1ccc(NC)c(C(/N=C\\c2ncncc2C=O)=N/O)c1", "enthalpy_above_the_lowest_of_these_kj_per_mol": 9}
{"isomer": "CNc1ccc(NC)c(C(/N=C\\c2ncncc2C=O)=N\\O)c1", "enthalpy_above_the_lowest_of_these_kj_per_mol": 16}